Distorted molecules: computed positions (Å) and forces (eV/Å, ±0.009); atoms in the order of the SMILES, hydrogens last

CS[C@@H]1C=COC1

Energy above the relaxed shape: 0.92 eV

C1: at (0.59, 0.93, 1.69); force (3.36, -3.03, -0.54)
S2: at (1.45, 1.34, 0.17); force (-0.85, -0.04, -0.67)
C3: at (0.49, 0.28, -0.99); force (0.43, 0.16, 0.15)
C4: at (-1.01, 0.45, -0.94); force (1.29, 3.41, -1.29)
C5: at (-1.51, -0.56, -0.35); force (-4.60, -4.01, 2.70)
O6: at (-0.66, -1.57, 0.02); force (0.34, 0.60, -0.28)
C7: at (0.61, -1.20, -0.62); force (-3.27, -1.06, -3.88)
H8: at (1.20, 1.43, 2.38); force (0.15, 1.22, 1.39)
H9: at (0.81, -0.15, 1.95); force (-0.47, 0.93, -0.45)
H10: at (-0.41, 1.07, 1.71); force (-2.62, 0.92, 0.05)
H11: at (0.85, 0.50, -2.00); force (0.30, -0.09, 0.18)
H12: at (-1.55, 1.36, -1.20); force (0.32, -0.38, -0.06)
H13: at (-2.66, -0.79, -0.06); force (3.06, 0.68, -0.79)
H14: at (1.36, -1.52, -0.02); force (2.36, -0.52, 1.89)
H15: at (0.62, -1.85, -1.60); force (0.19, 1.22, 1.60)

CC(=O)N[C@@H]1CN1[N+](=O)[O-]

Energy above the relaxed shape: 0.29 eV

C1: at (-0.04, -1.64, 2.07); force (-0.07, 0.00, 0.14)
C2: at (-0.01, -0.27, 1.45); force (0.58, -0.74, -0.76)
O3: at (-0.45, 0.72, 2.00); force (0.31, -0.23, -0.61)
N4: at (0.61, -0.28, 0.18); force (-3.07, 6.19, 2.99)
C5: at (0.76, 1.01, -0.47); force (0.25, -1.24, -0.06)
C6: at (-0.46, 1.78, -0.81); force (-0.04, -0.24, 0.12)
N7: at (0.28, 1.09, -1.87); force (0.03, 0.14, -0.09)
N8: at (-0.32, -0.11, -2.33); force (0.09, -0.03, 0.02)
O9: at (0.45, -1.05, -2.49); force (-0.05, 0.04, -0.03)
O10: at (-1.50, -0.08, -2.60); force (-0.04, 0.00, -0.01)
H11: at (0.85, -1.77, 2.69); force (0.00, 0.00, 0.00)
H12: at (-0.91, -1.71, 2.72); force (-0.01, -0.03, 0.02)
H13: at (-0.07, -2.43, 1.32); force (0.00, 0.02, 0.01)
H14: at (1.00, -1.04, -0.17); force (2.03, -3.85, -1.78)
H15: at (1.70, 1.52, -0.33); force (-0.02, -0.02, 0.04)
H16: at (-1.40, 1.34, -0.51); force (-0.03, 0.01, -0.02)
H17: at (-0.43, 2.85, -0.88); force (0.03, -0.03, 0.04)

FC(F)c1cccnc1C(F)(F)F

Energy above the relaxed shape: 0.23 eV

F1: at (2.07, -0.69, -1.97); force (0.61, -0.08, -0.59)
C2: at (0.95, -1.14, -1.38); force (-0.29, 0.93, 0.78)
F3: at (1.29, -2.24, -0.66); force (-0.08, -0.11, -0.04)
C4: at (0.47, -0.04, -0.44); force (-1.43, -1.60, 0.44)
C5: at (1.10, 1.15, -0.32); force (0.90, 1.38, -0.29)
C6: at (0.62, 2.14, 0.57); force (1.98, 0.35, -1.00)
C7: at (-0.44, 1.88, 1.34); force (-1.19, -2.45, -0.64)
N8: at (-1.13, 0.70, 1.25); force (0.93, 0.20, -0.43)
C9: at (-0.67, -0.22, 0.38); force (-0.27, 1.34, 0.88)
C10: at (-1.49, -1.47, 0.44); force (-1.11, -0.10, -1.05)
F11: at (-2.76, -1.25, 0.80); force (0.40, 0.08, -0.10)
F12: at (-0.99, -2.36, 1.25); force (0.52, -0.68, 0.74)
F13: at (-1.56, -2.05, -0.79); force (0.05, 0.07, 0.12)
H14: at (0.22, -1.41, -2.14); force (0.06, -0.15, -0.07)
H15: at (1.98, 1.30, -0.95); force (-0.28, 0.24, 0.36)
H16: at (1.16, 3.10, 0.67); force (-0.24, -0.47, -0.15)
H17: at (-0.82, 2.56, 2.04); force (-0.56, 1.04, 1.04)

C=C(C)C/C(=N\C)P(C)C

Energy above the relaxed shape: 3.40 eV

C1: at (-0.57, 0.52, 1.74); force (2.53, 1.62, -1.70)
C2: at (0.50, 1.18, 1.23); force (-1.16, -2.33, -3.36)
C3: at (1.50, 2.05, 1.89); force (-2.29, -0.41, 1.50)
C4: at (0.82, 0.94, -0.37); force (-11.27, 3.04, 3.26)
C5: at (-0.14, -0.05, -0.97); force (0.94, -0.32, -1.09)
N6: at (-1.33, 0.20, -1.33); force (-0.15, -1.04, -1.25)
C7: at (-2.10, 1.45, -1.20); force (1.01, -1.80, 1.00)
P8: at (0.74, -1.67, -1.49); force (-2.27, 1.43, -2.31)
C9: at (1.15, -2.20, 0.08); force (5.76, -0.01, 2.87)
C10: at (-0.78, -2.82, -1.81); force (0.90, 3.65, 3.58)
H11: at (-1.33, -0.05, 1.31); force (-0.44, -0.79, -1.59)
H12: at (-0.78, 0.66, 2.70); force (-0.52, 0.68, 4.07)
H13: at (1.43, 3.01, 1.43); force (0.32, 1.04, -0.34)
H14: at (2.47, 1.66, 1.85); force (1.58, -0.53, -0.35)
H15: at (1.22, 2.13, 2.94); force (0.18, 0.28, -0.05)
H16: at (0.63, 1.89, -0.85); force (0.00, 0.43, -0.12)
H17: at (1.71, 0.80, -0.40); force (10.48, -2.46, -0.83)
H18: at (-2.26, 1.93, -2.19); force (-0.85, -0.94, 0.41)
H19: at (-1.46, 2.15, -0.71); force (-0.07, 0.92, 1.09)
H20: at (-2.92, 1.01, -0.55); force (0.40, 1.85, -1.29)
H21: at (1.87, -1.41, 0.64); force (-1.28, -1.48, -1.63)
H22: at (0.40, -2.20, 0.80); force (-1.58, -1.00, 1.07)
H23: at (1.88, -3.12, 0.02); force (-1.89, 1.31, 0.46)
H24: at (-1.39, -2.56, -0.86); force (0.58, -1.13, -1.60)
H25: at (-1.22, -2.40, -2.65); force (-1.01, 0.13, -1.61)
H26: at (-0.29, -3.73, -1.88); force (0.10, -2.13, -0.18)

C/N=C(/O)CC1CC1

Energy above the relaxed shape: 9.78 eV

C1: at (-2.57, -0.48, 0.06); force (10.45, -4.58, -6.76)
N2: at (-1.77, 0.34, -1.15); force (-17.76, 0.13, 5.36)
C3: at (-0.67, 0.19, -1.26); force (12.49, -3.46, -0.22)
O4: at (-0.04, 0.89, -2.13); force (1.00, 5.42, -7.77)
C5: at (0.46, -0.64, -0.61); force (2.72, 7.13, -11.17)
C6: at (1.37, 0.26, -0.08); force (1.71, 0.90, 10.78)
C7: at (2.24, -0.34, 1.27); force (-3.71, 8.50, -3.25)
C8: at (0.75, 0.53, 1.49); force (13.66, 7.47, -4.48)
H9: at (-3.00, 0.08, 0.67); force (-3.06, 5.00, 5.63)
H10: at (-1.64, -1.28, 0.34); force (-2.96, 2.32, 0.45)
H11: at (-3.18, -1.07, -0.47); force (-2.66, -2.01, -1.78)
H12: at (-0.76, 1.54, -2.95); force (2.64, -3.08, 4.29)
H13: at (1.18, -1.02, -1.51); force (-2.19, 0.28, 0.77)
H14: at (0.26, -1.43, -0.25); force (-2.85, -9.79, 6.01)
H15: at (1.84, 1.13, -0.39); force (0.02, 0.76, -1.40)
H16: at (3.15, 0.23, 1.43); force (-0.14, -0.71, 0.42)
H17: at (1.95, -1.24, 1.39); force (-0.47, -6.42, 1.14)
H18: at (1.00, 1.63, 2.01); force (-0.71, -2.99, -1.64)
H19: at (0.01, 0.16, 1.87); force (-8.17, -4.87, 3.64)

Cc1ccc(CC(=S)c2ccc(C)cc2)cc1

Energy above the relaxed shape: 0.69 eV

C1: at (1.13, -4.75, -0.19); force (-0.02, 0.00, 0.01)
C2: at (1.36, -3.31, 0.16); force (0.01, 0.00, -0.02)
C3: at (0.78, -2.75, 1.30); force (-0.02, -0.02, 0.03)
C4: at (0.96, -1.41, 1.62); force (0.00, 0.00, 0.00)
C5: at (1.73, -0.59, 0.80); force (0.00, 0.00, 0.01)
C6: at (1.97, 0.87, 1.16); force (0.06, 0.01, 0.06)
C7: at (0.73, 1.57, 1.66); force (0.17, -0.11, -0.14)
S8: at (0.61, 1.95, 3.25); force (0.05, -0.02, 0.01)
C9: at (-0.34, 1.86, 0.68); force (-1.18, 0.90, 1.84)
C10: at (-1.54, 2.52, 1.20); force (1.18, -2.61, -10.99)
C11: at (-2.52, 2.78, 0.16); force (0.81, 0.08, 2.41)
C12: at (-2.37, 2.46, -1.19); force (0.30, -0.08, 0.34)
C13: at (-3.45, 2.76, -2.19); force (-0.02, -0.01, 0.04)
C14: at (-1.18, 1.84, -1.59); force (-0.04, 0.01, -0.03)
C15: at (-0.19, 1.54, -0.67); force (-0.35, 0.20, 0.22)
C16: at (2.31, -1.14, -0.34); force (0.00, -0.04, -0.02)
C17: at (2.13, -2.48, -0.65); force (-0.01, 0.04, 0.02)
H18: at (1.86, -5.10, -0.92); force (0.01, 0.00, -0.01)
H19: at (0.14, -4.89, -0.62); force (-0.01, 0.00, 0.00)
H20: at (1.20, -5.38, 0.69); force (0.00, -0.01, 0.00)
H21: at (0.18, -3.38, 1.95); force (0.01, 0.01, -0.01)
H22: at (0.51, -1.01, 2.52); force (0.00, 0.00, 0.00)
H23: at (2.72, 0.93, 1.95); force (0.01, -0.01, -0.02)
H24: at (2.36, 1.39, 0.29); force (0.00, 0.00, 0.01)
H25: at (-1.66, 2.74, 2.12); force (-0.83, 1.58, 6.36)
H26: at (-3.43, 3.27, 0.49); force (-0.16, 0.04, -0.18)
H27: at (-4.03, 1.86, -2.40); force (0.00, 0.01, 0.01)
H28: at (-3.03, 3.12, -3.13); force (0.01, 0.00, 0.01)
H29: at (-4.14, 3.51, -1.81); force (-0.01, 0.01, 0.00)
H30: at (-1.04, 1.58, -2.63); force (0.01, 0.00, -0.01)
H31: at (0.71, 1.05, -1.02); force (0.00, 0.01, 0.07)
H32: at (2.91, -0.51, -0.98); force (0.00, 0.01, 0.00)
H33: at (2.59, -2.88, -1.54); force (0.01, -0.01, -0.02)

CC(=O)C/C=C\C(=O)OCCC(C)=O

Energy above the relaxed shape: 0.68 eV

C1: at (1.51, -1.42, -2.21); force (1.79, 0.90, -0.48)
C2: at (0.32, -1.31, -1.33); force (-1.23, 0.09, -2.61)
O3: at (0.19, -1.93, -0.34); force (0.02, -0.88, 2.27)
C4: at (-0.85, -0.48, -1.92); force (1.57, 1.76, -0.28)
C5: at (-2.18, -0.87, -1.47); force (-1.13, -1.12, -0.75)
C6: at (-2.78, -0.68, -0.29); force (0.52, 0.42, 1.17)
C7: at (-2.24, 0.02, 0.90); force (0.31, 1.30, 1.42)
O8: at (-2.75, 0.05, 2.01); force (0.36, -0.56, -1.72)
O9: at (-1.11, 0.76, 0.66); force (-0.76, -1.03, -0.78)
C10: at (-0.58, 1.42, 1.77); force (-1.42, 2.58, 0.84)
C11: at (0.70, 2.09, 1.35); force (-0.01, -2.06, -2.70)
C12: at (1.66, 1.00, 0.74); force (-0.22, 2.11, 1.54)
C13: at (2.06, -0.07, 1.70); force (0.28, -2.67, -2.48)
O14: at (2.10, 1.15, -0.37); force (-0.04, -0.54, -0.27)
H15: at (2.34, -1.93, -1.67); force (-0.51, 0.19, -0.30)
H16: at (1.88, -0.38, -2.45); force (-0.34, -0.95, 0.11)
H17: at (1.33, -1.94, -3.18); force (-0.21, 0.32, 0.75)
H18: at (-0.59, 0.57, -1.60); force (-0.31, -0.83, -0.25)
H19: at (-0.75, -0.47, -3.02); force (-0.17, -0.21, 0.64)
H20: at (-2.76, -1.50, -2.17); force (0.45, 0.54, 0.43)
H21: at (-3.74, -1.09, -0.05); force (-0.47, -0.30, -0.25)
H22: at (-1.31, 2.24, 2.13); force (0.94, -1.41, -0.43)
H23: at (-0.43, 0.74, 2.58); force (0.05, -0.57, 0.62)
H24: at (0.53, 2.81, 0.55); force (-0.12, 0.14, 0.08)
H25: at (1.16, 2.55, 2.16); force (0.86, 0.78, 1.52)
H26: at (2.99, -0.58, 1.26); force (-1.12, 0.69, 0.86)
H27: at (2.20, 0.25, 2.71); force (0.01, 0.32, 0.68)
H28: at (1.25, -0.88, 1.64); force (0.92, 0.99, 0.38)

CS(=O)(=O)NC(=O)Nc1ccc(C(F)(F)F)cc1

Energy above the relaxed shape: 1.94 eV

C1: at (0.58, 3.76, 1.60); force (1.84, -1.72, -1.59)
S2: at (2.17, 2.90, 1.50); force (-1.69, -2.11, -5.53)
O3: at (3.11, 3.60, 2.24); force (1.32, 0.82, 1.53)
O4: at (2.44, 2.60, 0.05); force (-0.90, 0.92, 3.14)
N5: at (1.90, 1.43, 2.19); force (2.53, 2.86, 4.10)
C6: at (1.11, 0.39, 1.86); force (-3.18, -2.62, -0.14)
O7: at (0.58, -0.35, 2.66); force (0.82, 0.26, 1.24)
N8: at (0.82, 0.22, 0.56); force (3.72, 4.89, -3.13)
C9: at (0.08, -0.66, -0.17); force (0.01, -0.39, 1.18)
C10: at (-0.67, -1.62, 0.45); force (-1.90, -1.08, -0.84)
C11: at (-1.48, -2.42, -0.41); force (0.09, -1.26, 4.70)
C12: at (-1.50, -2.33, -1.74); force (-1.21, -1.73, -0.50)
C13: at (-2.42, -3.38, -2.50); force (3.09, 5.74, 0.30)
F14: at (-3.59, -2.75, -2.75); force (-0.21, -1.30, -0.10)
F15: at (-2.54, -4.47, -1.85); force (-1.02, -1.83, 0.47)
F16: at (-1.77, -3.55, -3.64); force (-0.64, -1.19, -1.27)
C17: at (-0.67, -1.41, -2.33); force (0.26, 0.95, -0.09)
C18: at (0.12, -0.56, -1.53); force (-0.45, -0.15, -2.90)
H19: at (0.83, 4.61, 1.07); force (-0.01, 1.80, -0.87)
H20: at (0.39, 3.95, 2.59); force (-0.58, 0.45, 2.45)
H21: at (-0.17, 3.20, 1.10); force (-0.47, -0.47, -0.25)
H22: at (2.10, 1.63, 3.25); force (-0.83, -1.43, -2.52)
H23: at (1.35, 0.96, -0.08); force (-1.24, -1.99, 1.68)
H24: at (-0.75, -1.65, 1.54); force (0.16, -0.26, -0.54)
H25: at (-2.03, -3.24, 0.12); force (0.31, 1.00, -0.73)
H26: at (-0.74, -1.33, -3.39); force (0.51, 0.35, -0.56)
H27: at (0.72, 0.19, -2.08); force (-0.32, -0.49, 0.78)